Electron affinities of radicals (calculated, isolated molecules, 298.15 K, ±2 kJ/mol)

radical                      anion                         electron affinity (kJ/mol)
COC(=O)[CH]CCCCl             COC(=O)[CH-]CCCCl             184
COC(=O)[CH]CCCF              COC(=O)[CH-]CCCF              177
COC(=O)[CH]CCCNC(C)=O        COC(=O)[CH-]CCCNC(C)=O        221
COC(=O)CCCC[N]C(C)=O         COC(=O)CCCC[N-]C(C)=O         270
[CH2]C(=O)NCCCCC(=O)OC       [CH2-]C(=O)NCCCCC(=O)OC       157
COC(=O)[CH]CCCN[N+](=O)[O-]  COC(=O)[CH-]CCCN[N+](=O)[O-]  243
COC(=O)[CH]CCCOC(C)=O        COC(=O)[CH-]CCCOC(C)=O        171
[CH2]C(=O)OCCCCC(=O)OC       [CH2-]C(=O)OCCCCC(=O)OC       185
COC(=O)[CH]CCCON=O           COC(=O)[CH-]CCCON=O           192
COC(=O)CCCCP([O])(=O)O       COC(=O)CCCCP(=O)([O-])O       413
COC(=O)[CH]CCCS(C)(=O)=O     COC(=O)[CH-]CCCS(C)(=O)=O     201
COC(=O)CCC[CH]S(C)(=O)=O     COC(=O)CCC[CH-]S(C)(=O)=O     201
[CH2]S(=O)(=O)CCCCC(=O)OC    [CH2-]S(=O)(=O)CCCCC(=O)OC    224
COC(=O)[CH]CCCSC             COC(=O)[CH-]CCCSC             169
COC(=O)[CH]CCC[N+](=O)[O-]   COC(=O)[CH-]CCC[N+](=O)[O-]   205
COCCC[CH]C(=O)N=[N+]=[N-]    COCCC[CH-]C(=O)N=[N+]=[N-]    209
COCCC[CH]C(N)=O              COCCC[CH-]C(N)=O              145
COCCCCC([NH])=O              COCCCCC([NH-])=O              271